Bond lengths and angles, computed (isolated molecules, atoms numbered as in the SMILES, hydrogens last):

COC=O (methyl formate)

bond: length (Å)
- C1-O2: 1.434
- O2-C3: 1.335
- C3=O4: 1.200
- C1-H5: 1.087
- C1-H6: 1.087
- C1-H7: 1.083
- C3-H8: 1.093

angle: value (degrees)
- C1-O2-C3: 114.3
- O2-C3-O4: 125.5

C[S@](=O)C=O

bond: length (Å)
- C1-S2: 1.801
- S2=O3: 1.480
- S2-C4: 1.844
- C4=O5: 1.194
- C1-H6: 1.088
- C1-H7: 1.086
- C1-H8: 1.088
- C4-H9: 1.105

angle: value (degrees)
- C1-S2-O3: 108.9
- C1-S2-C4: 93.5
- O3-S2-C4: 105.0
- S2-C4-O5: 124.2